## Computed interaction energies (gas phase, molecules kept rigid in the shapes that they have in contact, zero with the same shapes far apart, machine-learned potential, ±0.004 eV)

### OC1=C[C@@H]1CF and formaldehyde, C=O, H···O

distance (Å)  interaction energy (eV)
1.43          -0.099
1.63          -0.312
1.83          -0.356
2.03          -0.332
2.23          -0.287
2.53          -0.217
2.83          -0.161
3.33          -0.100
3.83          -0.065
4.83          -0.032
5.83          -0.017
7.83          -0.007

### [SiH3][C@@H](Br)CBr and furan, c1ccoc1, Si···C

distance (Å)  interaction energy (eV)
3.31          -0.097
3.51          -0.190
3.71          -0.212
3.91          -0.200
4.11          -0.176
4.41          -0.136
4.71          -0.102
5.21          -0.062
5.71          -0.038
6.71          -0.017
7.71          -0.008
9.71          -0.002

### pyridinium, c1cc[nH+]cc1 and water, O, H···O

distance (Å)  interaction energy (eV)
1.31          -0.329
1.51          -0.661
1.71          -0.732
1.91          -0.696
2.11          -0.623
2.41          -0.509
2.71          -0.414
3.21          -0.302
3.71          -0.230
4.71          -0.148
5.71          -0.105
7.71          -0.061

### acetaldehyde, CC=O and 2-hydroxypyridine, Oc1ccccn1, C···C

distance (Å)  interaction energy (eV)
2.93          -0.071
3.13          -0.140
3.33          -0.155
3.53          -0.147
3.73          -0.130
4.03          -0.101
4.33          -0.077
4.83          -0.049
5.33          -0.032
6.33          -0.016
7.33          -0.009
9.33          -0.004

### OC[C@@H](S)Cl and chloroform, ClC(Cl)Cl, C···Cl

distance (Å)  interaction energy (eV)
3.30          -0.099
3.50          -0.216
3.70          -0.242
3.90          -0.227
4.10          -0.198
4.40          -0.149
4.70          -0.109
5.20          -0.063
5.70          -0.037
6.70          -0.014
7.70          -0.006
9.70          -0.002

### C=CN and phenol, Oc1ccccc1, H···O

distance (Å)  interaction energy (eV)
1.74          -0.086
1.94          -0.180
2.14          -0.201
2.34          -0.190
2.54          -0.168
2.84          -0.130
3.14          -0.098
3.64          -0.059
4.14          -0.036
5.14          -0.014
6.14          -0.007
8.14          -0.002